**Calculated bonds broken and formed (gas phase, 298.15 K, bond dissociation enthalpies in kcal/mol, from a machine-learned potential, ±0.6 kcal/mol)**

O=Cc1cc2cccc(C(=O)O)c2[nH]1 + hydrogen fluoride, F → O=C(O)F + O=Cc1cc2ccccc2[nH]1; broken C-C in O=Cc1cc2cccc(C(=O)O)c2[nH]1 111.3, F-H in hydrogen fluoride, F 136.3; formed C-F in O=C(O)F 121.6, C-H in O=Cc1cc2ccccc2[nH]1 114.0; ΔH 247.6 - 235.6 = 12.0 kcal/mol